Molecules in contact (computed, isolated molecules, best geometry found, against the relaxed molecules far apart, machine-learned potential, ±0.4 kJ/mol)

pair,energy gained on contact (kJ/mol)
CC(=O)C=S with C=O,21
C=C[P@@H]CS with c1ccoc1,16

13
CC(=O)C=S and C=O, energy gained on contact 21 kJ/mol
C 0.2490 -1.6901 -0.0488
C -0.1724 -0.4599 -0.7900
O -1.3332 -0.1155 -0.9044
C 0.8719 0.3878 -1.4574
S 2.4147 -0.0305 -1.6658
H -0.6296 -2.1657 0.3747
H 0.7624 -2.3749 -0.7219
H 0.9534 -1.4192 0.7353
H 0.4744 1.3265 -1.8350
C -0.9141 1.6417 1.5802
O 0.2114 1.2305 1.4290
H -1.1723 2.2920 2.4279
H -1.7156 1.3774 0.8760

21
C=C[P@@H]CS and c1ccoc1, energy gained on contact 16 kJ/mol
C 0.9298 -1.3172 0.7909
C 0.3569 -2.2633 0.0404
P 0.0324 -2.1365 -1.7346
C -1.8170 -2.0781 -1.7252
S -2.6127 -0.7631 -0.7664
H 1.1907 -0.3492 0.3838
H 1.1620 -1.4926 1.8333
H 0.1202 -3.2233 0.4887
H 0.2655 -0.7483 -1.8514
H -2.1450 -1.9403 -2.7548
H -2.1754 -3.0549 -1.4003
H -1.7758 -0.8101 0.2788
C -0.1911 2.2425 1.1854
C 1.1616 2.4266 1.6198
C 1.9299 2.3127 0.5098
O 1.1583 2.0707 -0.5843
C -0.1309 2.0329 -0.1517
H -1.0826 2.2625 1.7862
H 1.5106 2.6198 2.6182
H 2.9868 2.3807 0.3327
H -0.8743 1.8284 -0.8994